Vibrations (calculated, gas phase, harmonic)

**NNc1ccc(Sc2cn[nH]c2C(=O)Nc2ccsc2)cc1, C14H13N5OS2**

Frequencies (harmonic, cm-1): 9, 18, 30, 46, 56, 67, 88, 94, 129, 172, 180, 194, 247, 251, 279, 287, 313, 321, 329, 352, 409, 419, 466, 485, 502, 529, 551, 593, 607, 609, 621, 632, 643, 665, 687, 698, 706, 718, 724, 782, 801, 824, 832, 848, 854, 864, 881, 885, 908, 943, 950, 952, 981, 982, 1025, 1095, 1100, 1109, 1122, 1127, 1148, 1177, 1194, 1207, 1247, 1261, 1287, 1309, 1323, 1329, 1346, 1349, 1406, 1429, 1436, 1467, 1498, 1512, 1534, 1567, 1599, 1618, 1628, 1649, 1688, 1723, 3165, 3181, 3188, 3208, 3229, 3258, 3259, 3291, 3475, 3517, 3542, 3596, 3643
Zero-point energy: 688 kJ/mol
Entropy at 298.15 K (vibrations below 60 cm^-1 counted as 60): 612.8 J/(mol K)
Rotational constants (GHz): 0.238, 0.198, 0.129

**NNc1ccc2c(N)cc([C@@H](O)[C@@H]3CCSCO3)cc2c1, C15H19N3O2S**

Frequencies (harmonic, cm-1): 12, 39, 58, 75, 98, 121, 136, 151, 178, 192, 223, 252, 265, 269, 276, 294, 311, 320, 360, 374, 376, 434, 440, 453, 456, 478, 499, 524, 540, 573, 594, 624, 632, 656, 678, 688, 719, 740, 744, 764, 773, 799, 825, 841, 848, 860, 871, 884, 935, 940, 963, 982, 1002, 1012, 1042, 1068, 1082, 1086, 1096, 1126, 1145, 1162, 1180, 1191, 1198, 1223, 1244, 1264, 1269, 1282, 1300, 1309, 1312, 1321, 1331, 1348, 1360, 1394, 1399, 1406, 1424, 1432, 1442, 1468, 1470, 1475, 1483, 1497, 1518, 1568, 1631, 1654, 1671, 1682, 1695, 2972, 3008, 3033, 3040, 3062, 3100, 3116, 3133, 3163, 3170, 3186, 3186, 3196, 3440, 3557, 3557, 3598, 3656, 3798
Zero-point energy: 869 kJ/mol
Entropy at 298.15 K (vibrations below 60 cm^-1 counted as 60): 588.3 J/(mol K)
Rotational constants (GHz): 0.535, 0.135, 0.129

**NNc1ccc2c(N)cc([C@@H](O)[C@H]3CCSCO3)cc2c1, C15H19N3O2S**

Frequencies (harmonic, cm-1): 18, 41, 47, 76, 100, 108, 131, 150, 196, 207, 229, 250, 262, 272, 284, 290, 306, 316, 373, 384, 428, 434, 439, 454, 466, 476, 494, 505, 547, 592, 597, 603, 629, 635, 673, 690, 694, 726, 745, 747, 774, 822, 830, 844, 854, 856, 865, 894, 935, 963, 969, 982, 1006, 1019, 1041, 1065, 1085, 1108, 1117, 1131, 1144, 1162, 1171, 1187, 1191, 1220, 1239, 1250, 1264, 1280, 1302, 1306, 1313, 1316, 1331, 1346, 1358, 1382, 1395, 1407, 1418, 1423, 1457, 1468, 1471, 1475, 1482, 1496, 1520, 1570, 1631, 1655, 1672, 1681, 1695, 2976, 3002, 3010, 3041, 3043, 3096, 3116, 3134, 3156, 3171, 3188, 3192, 3195, 3440, 3558, 3558, 3600, 3656, 3795
Zero-point energy: 870 kJ/mol
Entropy at 298.15 K (vibrations below 60 cm^-1 counted as 60): 587.7 J/(mol K)
Rotational constants (GHz): 0.507, 0.129, 0.118

**NNc1ccc2ncc(F)cc2c1, C9H8FN3**

Frequencies (harmonic, cm-1): 88, 111, 163, 176, 274, 301, 314, 368, 398, 445, 454, 475, 479, 521, 609, 616, 632, 655, 716, 780, 785, 826, 841, 842, 903, 926, 934, 983, 987, 1020, 1146, 1156, 1175, 1215, 1247, 1285, 1290, 1329, 1358, 1387, 1411, 1465, 1489, 1518, 1553, 1620, 1661, 1677, 1695, 3175, 3182, 3191, 3202, 3210, 3445, 3559, 3606
Zero-point energy: 424 kJ/mol
Entropy at 298.15 K (vibrations below 60 cm^-1 counted as 60): 412.3 J/(mol K)
Rotational constants (GHz): 1.865, 0.477, 0.381

**NNc1cccc(/C(=N\O)OC(F)(F)F)c1, C8H8F3N3O2**

Frequencies (harmonic, cm-1): 22, 34, 85, 94, 110, 145, 163, 210, 228, 259, 306, 328, 362, 378, 396, 436, 451, 458, 511, 526, 552, 569, 628, 658, 675, 692, 712, 721, 781, 804, 877, 894, 911, 926, 981, 990, 1010, 1038, 1112, 1132, 1178, 1194, 1245, 1252, 1279, 1293, 1313, 1325, 1340, 1365, 1413, 1465, 1511, 1542, 1636, 1658, 1695, 1716, 3174, 3200, 3226, 3249, 3450, 3564, 3602, 3838
Zero-point energy: 448 kJ/mol
Entropy at 298.15 K (vibrations below 60 cm^-1 counted as 60): 501.3 J/(mol K)
Rotational constants (GHz): 1.081, 0.276, 0.235

**NNc1cccc([C@@H](CO)CCO)c1, C10H16N2O2**

Frequencies (harmonic, cm-1): 23, 60, 86, 104, 118, 178, 194, 208, 228, 236, 254, 293, 319, 334, 363, 447, 453, 471, 544, 572, 587, 641, 662, 673, 716, 746, 794, 832, 886, 909, 912, 921, 949, 980, 984, 1010, 1014, 1046, 1090, 1102, 1110, 1151, 1162, 1176, 1185, 1211, 1253, 1262, 1291, 1308, 1309, 1330, 1344, 1358, 1371, 1400, 1413, 1438, 1456, 1460, 1478, 1505, 1512, 1526, 1541, 1640, 1656, 1695, 3010, 3012, 3031, 3042, 3063, 3092, 3096, 3168, 3174, 3196, 3208, 3445, 3557, 3599, 3770, 3863
Zero-point energy: 681 kJ/mol
Entropy at 298.15 K (vibrations below 60 cm^-1 counted as 60): 493.3 J/(mol K)
Rotational constants (GHz): 1.088, 0.409, 0.335